## Reaction enthalpies from bond strengths (calculated, isolated molecules, 298.15 K, bond dissociation enthalpies in kJ/mol, from a machine-learned potential, ±2 kJ/mol)

C=CSC(C=C)CO + N -> C=CSC(C=C)CN + O; broken C-O in C=CSC(C=C)CO 397.7, N-H in N 448.6; formed C-N in C=CSC(C=C)CN 360.1, O-H in O 496.4; ΔH 846.3 - 856.5 = -10.2 kJ/mol